Computed effects of one substituent (gas phase, 298.15 K, machine-learned potential, ±0.018 eV):

Bond dissociation enthalpy:

substituent      molecule              product                         bond dissociation enthalpy (eV)
fluoro           CN(CF)N=O             [CH2]N(CF)N=O + [H]             4.018
acetoxy          CC(=O)OCN(C)N=O       [CH2]N(COC(C)=O)N=O + [H]       3.967
difluoromethyl   CN(CC(F)F)N=O         [CH2]N(CC(F)F)N=O + [H]         3.951
trifluoromethyl  CN(CC(F)(F)F)N=O      [CH2]N(CC(F)(F)F)N=O + [H]      3.958
2-thienyl        CN(Cc1cccs1)N=O       [CH2]N(Cc1cccs1)N=O + [H]       3.925
4-fluorophenyl   CN(Cc1ccc(F)cc1)N=O   [CH2]N(Cc1ccc(F)cc1)N=O + [H]   3.918
methoxymethyl    COCCN(C)N=O           [CH2]N(CCOC)N=O + [H]           3.904
phenyl           CN(Cc1ccccc1)N=O      [CH2]N(Cc1ccccc1)N=O + [H]      3.917
oxiranyl         CN(CC1CO1)N=O         [CH2]N(CC1CO1)N=O + [H]         3.904
4-methoxyphenyl  COc1ccc(CN(C)N=O)cc1  [CH2]N(Cc1ccc(OC)cc1)N=O + [H]  3.914
fluoromethyl     CN(CCF)N=O            [CH2]N(CCF)N=O + [H]            3.921
methoxycarbonyl  COC(=O)CN(C)N=O       [CH2]N(CC(=O)OC)N=O + [H]       3.962

substituent      molecule         product                    bond dissociation enthalpy (eV)
fluoro           CCCCF            [CH2]CC + [CH2]F           3.986
benzyl           CCCCCc1ccccc1    [CH2]CC + [CH2]Cc1ccccc1   3.880
acetyl           CCCCC(C)=O       [CH2]CC + [CH2]C(C)=O      3.638
methyl           pentane (CCCCC)  [CH2]C + [CH2]CC           3.833
fluoromethyl     CCCCCF           [CH2]CC + [CH2]CF          3.905
ethyl            hexane (CCCCCC)  [CH2]CC + [CH2]CC          3.847
trifluoromethyl  CCCCC(F)(F)F     [CH2]CC + [CH2]C(F)(F)F    4.039
methylsulfonyl   CCCCS(C)(=O)=O   [CH2]CC + [CH2]S(C)(=O)=O  4.022
amino            CCCCN            [CH2]CC + [CH2]N           3.543
carboxy          CCCCC(=O)O       [CH2]CC + [CH2]C(=O)O      3.732
4-pyridyl        CCCCc1ccncc1     [CH2]CC + [CH2]c1ccncc1    3.396
tert-butyl       CCCCC(C)(C)C     [CH2]CC + [CH2]C(C)(C)C    3.842

Hydrogenation of the C=C bond with [H][H]:

substituent     molecule                       product                       reaction enthalpy (eV)
2-hydroxyethyl  OCCC1C=C1c1ccc(Cl)cc1          OCCC1CC1c1ccc(Cl)cc1          -2.103
difluoromethyl  FC(F)C1C=C1c1ccc(Cl)cc1        FC(F)C1CC1c1ccc(Cl)cc1        -2.060
H               Clc1ccc(C2=CC2)cc1             Clc1ccc(C2CC2)cc1             -2.158
phenyl          Clc1ccc(C2=CC2c2ccccc2)cc1     Clc1ccc(C2CC2c2ccccc2)cc1     -2.075
acetyl          CC(=O)C1C=C1c1ccc(Cl)cc1       CC(=O)C1CC1c1ccc(Cl)cc1       -2.141
hydroxymethyl   OCC1C=C1c1ccc(Cl)cc1           OCC1CC1c1ccc(Cl)cc1           -2.134
4-aminophenyl   Nc1ccc(C2C=C2c2ccc(Cl)cc2)cc1  Nc1ccc(C2CC2c2ccc(Cl)cc2)cc1  -2.058
aminomethyl     NCC1C=C1c1ccc(Cl)cc1           NCC1CC1c1ccc(Cl)cc1           -2.122